Enthalpies of isomers (computed, gas phase, 298.15 K)

**C4H6O2 (±1.2 kJ/mol)**

isomer	relative enthalpy (kJ/mol)
C=COCC=O	0
O/C=C\[C@H]1CO1	33

**C9H13NO (±2 kJ/mol)**

isomer	relative enthalpy (kJ/mol)
C=C(C)/C=C(/C(N)=O)C1CC1	0
C#CCC(=O)/N=C/C(C)(C)C	66

**C14H21FN2OS (±1.2 kJ/mol)**

isomer	relative enthalpy (kJ/mol)
C[C@H]1C[C@](F)([C@H](C)c2cc(CN)cnc2O)CCS1	10
C[C@H]1C[C@@](F)([C@@H](C)c2cc(CN)cnc2O)CCS1	0
C[C@H]1C[C@@](F)([C@H](C)c2cc(CN)cnc2O)CCS1	1
C[C@H]1C[C@](F)([C@@H](C)c2cc(CN)cnc2O)CCS1	9

**C9H17ClO (±0.9 kJ/mol)**

isomer	relative enthalpy (kJ/mol)
C[C@H]1CCCO[C@H](C)C[C@@H]1Cl	8
C[C@H]1C[C@H](Cl)[C@@H](C)CCCO1	3
C[C@H]1CCCO[C@H](C)C[C@H]1Cl	0
C[C@H]1C[C@@H](Cl)[C@@H](C)CCCO1	3

**C10H10O2S (±1 kJ/mol)**

isomer	relative enthalpy (kJ/mol)
CC(=O)[C@H](C=O)/C=C/c1cccs1	0
CC(=O)[C@H](C=O)/C=C\c1cccs1	3

**C4H10NOP (±0.7 kJ/mol)**

isomer	relative enthalpy (kJ/mol)
CP(C)[C@H]1O[C@H]1N	1
CP(C)[C@H]1O[C@@H]1N	0

**C6H9NO2SSi (±2 kJ/mol)**

isomer	relative enthalpy (kJ/mol)
NC(=O)CO[SiH2]c1cccs1	0
O=C(O)[C@H]([SiH3])Nc1cccs1	160

**C7H8N2O2 (±0.9 kJ/mol)**

isomer	relative enthalpy (kJ/mol)
CC#C/C=N\C(=O)CC(N)=O	0
CC#C/C=N/C(=O)CC(N)=O	8